## Calculated geometry and vibrations of C[C@@]1(C(=O)O)CCCC[C@@H]1CN[C@H]1CC[C@H]2CCCCC[C@H]2CC1, C21H37NO2 (isolated molecules, Å, at the energy minimum)

61
C21H37NO2
N 0.538 -1.073 -0.038
H -3.582 -1.286 0.355
C 1.545 3.808 3.630
H -1.020 -2.353 -4.161
C -1.392 -2.018 -1.392
H -0.397 -3.993 -4.075
H -0.384 -3.907 -1.611
H -0.092 2.443 3.371
C -1.037 -3.272 -3.565
C 2.198 0.504 -0.813
C -2.857 -2.502 -1.321
C 3.213 3.514 1.209
H 2.796 -0.393 -1.007
H -4.812 -1.696 -0.837
H -0.733 -2.572 0.583
H 3.335 3.204 4.667
C -2.469 -3.785 -3.493
H 0.357 3.624 1.222
H 2.360 0.507 1.336
H -1.452 -1.090 -1.975
H 0.503 -2.535 -2.260
H -2.485 -4.751 -2.978
C 3.068 3.758 3.764
H 4.020 3.512 0.472
H -0.041 2.097 -1.092
H 1.468 1.669 3.264
H 3.744 1.169 0.496
C 3.786 3.121 2.574
H -1.457 -0.979 0.503
C 0.796 2.645 1.452
H 3.758 2.033 2.669
C 2.121 2.577 0.674
C -3.006 -3.779 -0.510
C -3.355 -2.793 -2.752
H 1.118 3.954 4.623
C -0.793 -1.668 -0.021
H 1.224 -1.774 -0.284
O -2.128 -4.432 -0.007
H -3.357 -1.839 -3.289
O -4.303 -4.152 -0.404
H 0.005 0.647 1.566
C 0.920 2.574 2.979
H -1.253 0.898 -0.738
C -0.242 1.217 -0.475
C -0.491 -2.977 -2.173
H -1.198 1.894 1.331
H -4.299 -4.968 0.113
H -3.586 -0.478 -1.215
C -3.766 -1.427 -0.708
H 2.410 1.196 -1.632
H 4.841 3.394 2.622
H -4.386 -3.144 -2.709
H 3.439 4.775 3.908
H -2.867 -3.957 -4.494
H 1.255 4.686 3.048
C 0.727 0.101 -0.885
H 0.514 -0.126 -1.942
H 2.838 4.541 1.246
H 1.895 2.947 -0.332
C -0.205 1.566 1.014
C 2.652 1.144 0.498

Vibrational wavenumbers, cm⁻¹: 21, 29, 34, 38, 74, 89, 108, 131, 139, 154, 182, 187, 210, 219, 254, 264, 269, 283, 300, 310, 317, 326, 331, 335, 361, 369, 404, 405, 427, 429, 454, 464, 503, 513, 542, 546, 581, 606, 611, 615, 637, 713, 731, 752, 776, 782, 804, 815, 819, 831, 845, 865, 866, 885, 904, 920, 923, 939, 952, 962, 964, 977, 983, 992, 1016, 1028, 1039, 1044, 1057, 1071, 1075, 1080, 1099, 1104, 1108, 1118, 1122, 1136, 1146, 1151, 1157, 1169, 1184, 1198, 1206, 1211, 1221, 1222, 1229, 1243, 1257, 1272, 1276, 1292, 1296, 1305, 1308, 1312, 1323, 1330, 1336, 1350, 1352, 1364, 1366, 1372, 1374, 1378, 1381, 1385, 1389, 1391, 1392, 1396, 1397, 1402, 1405, 1407, 1408, 1414, 1418, 1420, 1478, 1485, 1486, 1487, 1490, 1491, 1493, 1494, 1496, 1499, 1505, 1508, 1509, 1510, 1514, 1515, 1522, 1800, 2922, 2981, 2990, 3001, 3007, 3013, 3013, 3018, 3020, 3022, 3024, 3026, 3027, 3030, 3034, 3038, 3038, 3039, 3049, 3053, 3054, 3056, 3059, 3067, 3072, 3072, 3074, 3077, 3078, 3083, 3090, 3092, 3111, 3118, 3133, 3537, 3770
Zero-point energy: 1478 kJ/mol
Entropy at 298.15 K (vibrations below 60 cm^-1 counted as 60): 657.0 J/(mol K)
Rotational constants (GHz): 0.578, 0.096, 0.090